Computed conformers (isolated molecules, atoms numbered as in the SMILES, hydrogens last, from a machine-learned potential, ±0.1 kcal/mol)

CP(C)/C=C(\C(N)=O)C1CC1

conformer: shape, relative energy (kcal/mol)
1: C1-P2-C4-C5 179°; C4-C5-C6-N7 -167°; C5-C6-N7-H19 15°; C4-C5-C9-C10 26°, 0.00
2: C1-P2-C4-C5 169°; C4-C5-C6-N7 45°; C5-C6-N7-H19 -7°; C4-C5-C9-C10 -22°, 1.32
3: C1-P2-C4-C5 -147°; C4-C5-C6-N7 33°; C5-C6-N7-H19 -172°; C4-C5-C9-C10 -19°, 1.65
4: C1-P2-C4-C5 -70°; C4-C5-C6-N7 -37°; C5-C6-N7-H19 178°; C4-C5-C9-C10 39°, 1.74
5: C1-P2-C4-C5 -67°; C4-C5-C6-N7 -39°; C5-C6-N7-H19 178°; C4-C5-C9-C10 -12°, 1.92

CP(C)/C=C(\C1CC1)S(C)(=O)=O

1: C1-P2-C4-C5 70°; C4-C5-C6-C7 175°; C4-C5-S9-C10 -107°, 0.00
2: C1-P2-C4-C5 -161°; C4-C5-C6-C7 -121°; C4-C5-S9-C10 -125°, 0.63
3: C1-P2-C4-C5 -110°; C4-C5-C6-C7 132°; C4-C5-S9-C10 126°, 1.88

CP(C)/C=C(\CC(=O)O)C1CC1

1: C1-P2-C4-C5 118°; C4-C5-C6-C7 -108°; C5-C6-C7-O8 8°; C6-C7-O9-H22 -179°; C4-C5-C10-C11 -25°, 0.00
2: C1-P2-C4-C5 109°; C4-C5-C6-C7 -112°; C5-C6-C7-O8 -117°; C6-C7-O9-H22 179°; C4-C5-C10-C11 87°, 0.04
3: C1-P2-C4-C5 -104°; C4-C5-C6-C7 100°; C5-C6-C7-O8 -13°; C6-C7-O9-H22 177°; C4-C5-C10-C11 27°, 0.06
4: C1-P2-C4-C5 -100°; C4-C5-C6-C7 97°; C5-C6-C7-O8 -89°; C6-C7-O9-H22 -178°; C4-C5-C10-C11 23°, 0.32

CP(C)/C=C(\CO)C1CC1

1: C1-P2-C4-C5 140°; C4-C5-C6-O7 -116°; C5-C6-O7-H20 66°; C4-C5-C8-C9 -78°, 0.00
2: C1-P2-C4-C5 -142°; C4-C5-C6-O7 -26°; C5-C6-O7-H20 57°; C4-C5-C8-C9 94°, 0.31
3: C1-P2-C4-C5 130°; C4-C5-C6-O7 -125°; C5-C6-O7-H20 -178°; C4-C5-C8-C9 -91°, 0.91